Conformers (calculated, isolated molecules, atoms numbered as in the SMILES, hydrogens last, machine-learned potential, ±0.4 kJ/mol):

CC(=O)OOC(=O)CC(C)(C)C:

conformer: shape | energy above the lowest (kJ/mol)
- 1: C1-C2-O4-O5 177°; C2-O4-O5-C6 -78°; O4-O5-C6-O7 1°; O5-C6-C8-C9 -93°; C6-C8-C9-C10 -175° | 0.0
- 2: C1-C2-O4-O5 177°; C2-O4-O5-C6 -79°; O4-O5-C6-O7 2°; O5-C6-C8-C9 -98°; C6-C8-C9-C10 -177° | 0.0
- 3: C1-C2-O4-O5 178°; C2-O4-O5-C6 80°; O4-O5-C6-O7 -1°; O5-C6-C8-C9 95°; C6-C8-C9-C10 174° | 0.7
- 4: C1-C2-O4-O5 -177°; C2-O4-O5-C6 -80°; O4-O5-C6-O7 0°; O5-C6-C8-C9 -92°; C6-C8-C9-C10 69° | 0.7
- 5: C1-C2-O4-O5 177°; C2-O4-O5-C6 -80°; O4-O5-C6-O7 2°; O5-C6-C8-C9 107°; C6-C8-C9-C10 -174° | 3.1

C#CC[C@H]1COC(=O)[C@@H]1C(=C)C:

- 1: C2-C3-C4-C5 -59°; C7-C9-C10-C11 135° | 0.0
- 2: C2-C3-C4-C5 62°; C7-C9-C10-C11 130° | 1.9
- 3: C2-C3-C4-C5 -61°; C7-C9-C10-C11 -110° | 2.7
- 4: C2-C3-C4-C5 62°; C7-C9-C10-C11 -112° | 4.0
- 5: C2-C3-C4-C5 -177°; C7-C9-C10-C11 -107° | 6.4